# Heats of reaction, calculated (gas phase, 298.15 K, machine-learned potential, ±3 kJ/mol)

reaction                                                     type                                ΔH (kJ/mol)
COC(=O)CC(OC)OC + ClCl ⇌ COC(=O)C(Cl)C(OC)OC + Cl            chlorination of a saturated carbon  -104.2
COC(=O)CC(OC)OC + ClCl ⇌ COC(=O)CC(OC)OCCl + Cl              chlorination of a saturated carbon  -127.8
COC(C#N)(CC(F)(F)F)OC + O ⇌ COC(CC(F)(F)F)(OC)C(N)=O         addition of water to the C≡N bond   -105.4
COC(C#N)(CC(F)(F)F)OC + ClCl ⇌ COC(C#N)(CC(F)(F)F)OCCl + Cl  chlorination of a saturated carbon  -119.9